Conformers, computed (isolated molecules, atoms numbered as in the SMILES, hydrogens last, ±0.1 kcal/mol):

CC(=O)N[C@@H]1CC[C@H]2[C@@H](C)[C@@H]3CNCC[C@]3(S(C)(=O)=O)[C@H]21

| conformer | shape | ΔE (kcal/mol) |
| --- | --- | --- |
| 1 | C1-C2-N4-C5 -175°; C2-N4-C5-C6 -78°; C15-C16-S17-C18 169°; C9 on C11 axial; S17 on C16 axial; C21 on C16 equatorial; hydrogen bond N4-H···O19 2.07 Å | 0.00 |
| 2 | C1-C2-N4-C5 -173°; C2-N4-C5-C6 -78°; C15-C16-S17-C18 169°; C9 on C11 axial; S17 on C16 axial; C21 on C16 equatorial; hydrogen bond N4-H···O19 2.07 Å | 0.06 |
| 3 | C1-C2-N4-C5 178°; C2-N4-C5-C6 60°; C15-C16-S17-C18 -64°; C9 on C11 axial; S17 on C16 axial; C21 on C16 equatorial | 0.55 |
| 4 | C1-C2-N4-C5 179°; C2-N4-C5-C6 60°; C15-C16-S17-C18 -63°; C9 on C11 axial; S17 on C16 axial; C21 on C16 equatorial | 1.63 |

CC(=O)N[C@@H]1CC[C@@H]2[C@@H](C1)OSCC[C@@H]2N(C)c1cnc[nH]1

| conformer | shape | ΔE (kcal/mol) |
| --- | --- | --- |
| 1 | C1-C2-N4-C5 -176°; C2-N4-C5-C6 -156°; C14-C15-N16-C17 56°; C15-N16-C18-C19 -57°; N4 on C5 equatorial; C15 on C8 equatorial; O11 on C9 equatorial | 0.00 |
| 2 | C1-C2-N4-C5 179°; C2-N4-C5-C6 -80°; C14-C15-N16-C17 177°; C15-N16-C18-C19 51°; N4 on C5 equatorial; C15 on C8 equatorial; O11 on C9 equatorial | 0.59 |
| 3 | C1-C2-N4-C5 -176°; C2-N4-C5-C6 -153°; C14-C15-N16-C17 166°; C15-N16-C18-C19 57°; N4 on C5 equatorial; C15 on C8 equatorial; O11 on C9 equatorial | 0.86 |
| 4 | C1-C2-N4-C5 180°; C2-N4-C5-C6 -76°; C14-C15-N16-C17 48°; C15-N16-C18-C19 123°; N4 on C5 equatorial; C15 on C8 equatorial; O11 on C9 equatorial | 0.89 |
| 5 | C1-C2-N4-C5 175°; C2-N4-C5-C6 -78°; C14-C15-N16-C17 -41°; C15-N16-C18-C19 -24°; N4 on C5 equatorial; C15 on C8 equatorial; O11 on C9 equatorial | 1.16 |